Reaction enthalpies from bond strengths (calculated, isolated molecules, 298.15 K, bond dissociation enthalpies in kcal/mol, ±0.6 kcal/mol)

COC(C)(O)c1ccc(C#N)cc1 + hydrogen fluoride, F → COC(C)(O)c1ccc(F)cc1 + hydrogen cyanide, C#N
Broken: C-C in COC(C)(O)c1ccc(C#N)cc1 134.1, F-H in hydrogen fluoride, F 136.3
Formed: C-F in COC(C)(O)c1ccc(F)cc1 126.8, C-H in hydrogen cyanide, C#N 126.3
ΔH = 270.4 - 253.1 = 17.3 kcal/mol